## Computed conformers of CN[C@H]1CCC[C@](NC(C)=O)([C@](C)(C=O)C2CC2)C1 (gas phase, atoms numbered as in the SMILES, hydrogens last, machine-learned potential, ±0.1 kcal/mol)

conformer: shape | relative energy (kcal/mol)
1: C1-N2-C3-C4 159°; C6-C7-N8-C9 -63°; C7-N8-C9-C10 177°; C6-C7-C12-C13 168°; C7-C12-C14-O15 152°; hydrogen bond N8-H···N2 2.01 Å | 0.00
2: C1-N2-C3-C4 73°; C6-C7-N8-C9 60°; C7-N8-C9-C10 178°; C6-C7-C12-C13 39°; C7-C12-C14-O15 -107°; N2 on C3 equatorial; N8 on C7 equatorial; C12 on C7 axial | 3.43
3: C1-N2-C3-C4 159°; C6-C7-N8-C9 -66°; C7-N8-C9-C10 175°; C6-C7-C12-C13 162°; C7-C12-C14-O15 -67° | 3.49
4: C1-N2-C3-C4 74°; C6-C7-N8-C9 -36°; C7-N8-C9-C10 176°; C6-C7-C12-C13 -51°; C7-C12-C14-O15 116° | 3.84
5: C1-N2-C3-C4 66°; C6-C7-N8-C9 -35°; C7-N8-C9-C10 -176°; C6-C7-C12-C13 -63°; C7-C12-C14-O15 -9°; hydrogen bond N8-H···O15 2.20 Å | 4.46